# Isomers, computed (isolated molecules, 298.15 K)

## C6H8N2O3 (±2 kJ/mol)

isomer: ΔH relative to the lowest isomer listed (kJ/mol)
COCc1cc(=O)[nH]c(=O)[nH]1: 0
CC(=O)NCC(=O)OCC#N: 49
CC(=O)Oc1nc(CO)c[nH]1: 53
CC(=O)Nc1coc(CO)n1: 64
CC(=O)Oc1nc(CN)co1: 98
COC(=O)c1cc(CO)n[nH]1: 107
Cn1ccc(NO)c1C(=O)O: 187
COc1cc(NC(C)=O)on1: 192

## C8H6N4O2S (±1 kJ/mol)

O=C(O)/C(=C\c1nnc[nH]1)c1cnsc1: 0
O=C(O)/C(=C/c1nnc[nH]1)c1cnsc1: 6

## C9H11N3 (±0.9 kJ/mol)

c1ncc2c(n1)[C@H]1NCCC[C@@H]21: 0
c1ncc2c(n1)[C@H]1NCCC[C@H]21: 66

## C11H13NO2 (±1 kJ/mol)

O=C(/C=C/CCO)Cc1ccncc1: 0
O=C(/C=C\CCO)Cc1ccncc1: 2